Bond lengths and angles, calculated (isolated molecules, atoms numbered as in the SMILES, hydrogens last):

C#C/C=C/[C@H](OC=C)c1ccncc1:

{"bond": "C1#C2", "length_angstrom": 1.207}
{"bond": "C2-C3", "length_angstrom": 1.425}
{"bond": "C3=C4", "length_angstrom": 1.337}
{"bond": "C4-C5", "length_angstrom": 1.500}
{"bond": "C5-O6", "length_angstrom": 1.414}
{"bond": "O6-C7", "length_angstrom": 1.360}
{"bond": "C7=C8", "length_angstrom": 1.332}
{"bond": "C5-C9", "length_angstrom": 1.515}
{"bond": "C9:C10", "length_angstrom": 1.389}
{"bond": "C10:C11", "length_angstrom": 1.391}
{"bond": "C11:N12", "length_angstrom": 1.334}
{"bond": "N12:C13", "length_angstrom": 1.337}
{"bond": "C13:C14", "length_angstrom": 1.388}
{"bond": "C14:C9", "length_angstrom": 1.389}

{"angle": "C1-C2-C3", "value_degrees": 178.5}
{"angle": "C2-C3-C4", "value_degrees": 122.6}
{"angle": "C3-C4-C5", "value_degrees": 124.2}
{"angle": "C4-C5-O6", "value_degrees": 108.3}
{"angle": "C4-C5-C9", "value_degrees": 109.5}
{"angle": "O6-C5-C9", "value_degrees": 112.2}
{"angle": "C5-O6-C7", "value_degrees": 116.9}
{"angle": "O6-C7-C8", "value_degrees": 128.1}
{"angle": "C5-C9-C10", "value_degrees": 121.0}
{"angle": "C5-C9-C14", "value_degrees": 121.0}
{"angle": "C10-C9-C14", "value_degrees": 118.0}
{"angle": "C9-C10-C11", "value_degrees": 118.9}
{"angle": "C10-C11-N12", "value_degrees": 123.7}
{"angle": "C11-N12-C13", "value_degrees": 116.7}

C#C/C=C\[C@H](OC=C)c1ccncc1:

{"bond": "C1#C2", "length_angstrom": 1.208}
{"bond": "C2-C3", "length_angstrom": 1.426}
{"bond": "C3=C4", "length_angstrom": 1.339}
{"bond": "C4-C5", "length_angstrom": 1.502}
{"bond": "C5-O6", "length_angstrom": 1.419}
{"bond": "O6-C7", "length_angstrom": 1.360}
{"bond": "C7=C8", "length_angstrom": 1.332}
{"bond": "C5-C9", "length_angstrom": 1.510}
{"bond": "C9:C10", "length_angstrom": 1.393}
{"bond": "C10:C11", "length_angstrom": 1.387}
{"bond": "C11:N12", "length_angstrom": 1.337}
{"bond": "N12:C13", "length_angstrom": 1.333}
{"bond": "C13:C14", "length_angstrom": 1.392}
{"bond": "C14:C9", "length_angstrom": 1.388}

{"angle": "C1-C2-C3", "value_degrees": 179.3}
{"angle": "C2-C3-C4", "value_degrees": 123.6}
{"angle": "C3-C4-C5", "value_degrees": 124.9}
{"angle": "C4-C5-O6", "value_degrees": 110.4}
{"angle": "C4-C5-C9", "value_degrees": 110.0}
{"angle": "O6-C5-C9", "value_degrees": 108.0}
{"angle": "C5-O6-C7", "value_degrees": 116.8}
{"angle": "O6-C7-C8", "value_degrees": 128.3}
{"angle": "C5-C9-C10", "value_degrees": 119.3}
{"angle": "C5-C9-C14", "value_degrees": 122.7}
{"angle": "C10-C9-C14", "value_degrees": 118.0}
{"angle": "C9-C10-C11", "value_degrees": 118.9}
{"angle": "C10-C11-N12", "value_degrees": 123.8}
{"angle": "C11-N12-C13", "value_degrees": 116.6}

C#CC[C@H](/C=C/C#N)OC=C:

{"bond": "C1#C2", "length_angstrom": 1.205}
{"bond": "C2-C3", "length_angstrom": 1.459}
{"bond": "C3-C4", "length_angstrom": 1.538}
{"bond": "C4-C5", "length_angstrom": 1.494}
{"bond": "C5=C6", "length_angstrom": 1.335}
{"bond": "C6-C7", "length_angstrom": 1.430}
{"bond": "C7#N8", "length_angstrom": 1.158}
{"bond": "C4-O9", "length_angstrom": 1.414}
{"bond": "O9-C10", "length_angstrom": 1.360}
{"bond": "C10=C11", "length_angstrom": 1.333}

{"angle": "C1-C2-C3", "value_degrees": 177.3}
{"angle": "C2-C3-C4", "value_degrees": 111.4}
{"angle": "C3-C4-C5", "value_degrees": 110.7}
{"angle": "C3-C4-O9", "value_degrees": 110.1}
{"angle": "C5-C4-O9", "value_degrees": 108.7}
{"angle": "C4-C5-C6", "value_degrees": 123.9}
{"angle": "C5-C6-C7", "value_degrees": 121.3}
{"angle": "C6-C7-N8", "value_degrees": 179.1}
{"angle": "C4-O9-C10", "value_degrees": 117.3}
{"angle": "O9-C10-C11", "value_degrees": 128.4}